## Conformers (calculated, isolated molecules, atoms numbered as in the SMILES, hydrogens last, ±0.004 eV)

### CN[C@@H]1CCCCCc2ccc([N+](=O)[O-])cc21

{"conformer": "1", "shape": "C1-N2-C3-C4 -164°; C11-C12-N13-O14 -179°", "delta_e_ev": 0.000}
{"conformer": "2", "shape": "C1-N2-C3-C4 -66°; C11-C12-N13-O14 2°", "delta_e_ev": 0.082}
{"conformer": "3", "shape": "C1-N2-C3-C4 -80°; C11-C12-N13-O14 4°", "delta_e_ev": 0.113}
{"conformer": "4", "shape": "C1-N2-C3-C4 41°; C11-C12-N13-O14 -1°", "delta_e_ev": 0.216}

### O=C(O)c1cc[nH]c(=O)c1

{"conformer": "1", "shape": "O1-C2-O3-H11 0°; O1-C2-C4-C5 0°", "delta_e_ev": 0.000}
{"conformer": "2", "shape": "O1-C2-O3-H11 -173°; O1-C2-C4-C5 21°", "delta_e_ev": 0.236}
{"conformer": "3", "shape": "O1-C2-O3-H11 173°; O1-C2-C4-C5 152°", "delta_e_ev": 0.304}

### CC(=O)CC(=O)OCC(C)C

{"conformer": "1", "shape": "C1-C2-C4-C5 73°; C2-C4-C5-O6 -10°; C4-C5-O7-C8 -180°; C5-O7-C8-C9 83°; O7-C8-C9-C10 58°", "delta_e_ev": 0.000}
{"conformer": "2", "shape": "C1-C2-C4-C5 -64°; C2-C4-C5-O6 88°; C4-C5-O7-C8 175°; C5-O7-C8-C9 -81°; O7-C8-C9-C10 178°", "delta_e_ev": 0.001}
{"conformer": "3", "shape": "C1-C2-C4-C5 -43°; C2-C4-C5-O6 114°; C4-C5-O7-C8 179°; C5-O7-C8-C9 -175°; O7-C8-C9-C10 62°", "delta_e_ev": 0.001}
{"conformer": "4", "shape": "C1-C2-C4-C5 67°; C2-C4-C5-O6 1°; C4-C5-O7-C8 -179°; C5-O7-C8-C9 180°; O7-C8-C9-C10 61°", "delta_e_ev": 0.005}
{"conformer": "5", "shape": "C1-C2-C4-C5 -173°; C2-C4-C5-O6 94°; C4-C5-O7-C8 175°; C5-O7-C8-C9 -174°; O7-C8-C9-C10 63°", "delta_e_ev": 0.005}

### Brc1cnc(Cc2ccccc2)cn1

{"conformer": "1", "shape": "N4-C5-C6-C7 88°; C5-C6-C7-C8 114°", "delta_e_ev": 0.000}
{"conformer": "2", "shape": "N4-C5-C6-C7 -120°; C5-C6-C7-C8 -124°", "delta_e_ev": 0.014}

### Cc1nnncc1NS(=O)(=O)[C@@H]1CO[C@H](C#CN(C)C)C1

{"conformer": "1", "shape": "C6-C7-N8-S9 -28°; C7-N8-S9-O10 54°; N8-S9-C12-C13 -55°", "delta_e_ev": 0.000}
{"conformer": "2", "shape": "C6-C7-N8-S9 27°; C7-N8-S9-O10 177°; N8-S9-C12-C13 -177°", "delta_e_ev": 0.001}
{"conformer": "3", "shape": "C6-C7-N8-S9 -29°; C7-N8-S9-O10 -175°; N8-S9-C12-C13 -57°", "delta_e_ev": 0.008}

### O=C(Nc1ccccc1)[C@@H]1CCC[C@@H]2NC[C@@H]3NCN[C@@H]3[C@@H]21

{"conformer": "1", "shape": "O1-C2-N3-C4 3°; C2-N3-C4-C5 -3°; O1-C2-C10-C11 35°; C2 on C10 equatorial; N15 on C14 equatorial; C21 on C22 axial; C13 on C14 axial; N18 on C17 equatorial; N20 on C21 axial; C10 on C22 equatorial; hydrogen bond N20-H···O1 2.23 Å", "delta_e_ev": 0.000}
{"conformer": "2", "shape": "O1-C2-N3-C4 4°; C2-N3-C4-C5 173°; O1-C2-C10-C11 33°; C2 on C10 equatorial; N15 on C14 equatorial; C21 on C22 axial; C13 on C14 axial; N18 on C17 equatorial; N20 on C21 axial; C10 on C22 equatorial; hydrogen bond N20-H···O1 2.25 Å", "delta_e_ev": 0.000}
{"conformer": "3", "shape": "O1-C2-N3-C4 -5°; C2-N3-C4-C5 12°; O1-C2-C10-C11 -129°; hydrogen bond N3-H···N20 2.07 Å", "delta_e_ev": 0.089}
{"conformer": "4", "shape": "O1-C2-N3-C4 -175°; C2-N3-C4-C5 -61°; O1-C2-C10-C11 50°; C2 on C10 equatorial; N15 on C14 equatorial; C21 on C22 axial; C13 on C14 axial; N18 on C17 equatorial; N20 on C21 axial; C10 on C22 equatorial; hydrogen bond N20-H···O1 2.26 Å", "delta_e_ev": 0.098}
{"conformer": "5", "shape": "O1-C2-N3-C4 0°; C2-N3-C4-C5 -7°; O1-C2-C10-C11 -169°; C2 on C10 equatorial; N15 on C14 equatorial; C21 on C22 axial; C13 on C14 axial; N18 on C17 equatorial; N20 on C21 axial; C10 on C22 equatorial", "delta_e_ev": 0.110}